# Calculated isomers of C18H16N2O2 (isolated molecules, 298.15 K, from a machine-learned potential, ±0.04 eV)

isomer: ΔH relative to the lowest isomer listed (eV)
Cc1cc(C(=O)Nc2cccc3ccccc23)cc(O)c1N: 0.000
COC(=O)c1cc(CCc2ccccc2)c2ncccc2n1: 0.716
O=C(N[C@@H]1CCc2ccoc2C1)c1ccc2cnccc2c1: 0.898